Bond dissociation enthalpies, computed (gas phase, 298.15 K, from a machine-learned potential, ±1.9 kJ/mol):

**N#CC1=CC1**

bond	radicals formed	bond dissociation enthalpy (kJ/mol)
C-C	[C]#N + [C]1=CC1	540
C-H	N#CC1=[C]C1 + hydrogen atom ([H])	463
C-H	N#CC1=C[CH]1 + hydrogen atom ([H])	398

**N#CC=CCC(N)=O**

bond	radicals formed	bond dissociation enthalpy (kJ/mol)
C-C	[C]#N + [CH]=CCC(N)=O	560
C-C	[CH]=CC#N + [CH2]C(N)=O	425
C-C	[CH2]C=CC#N + N[C]=O	296
C-N	N#CC=CC[C]=O + amino radical ([NH2])	419
C-H	N#C[C]=CCC(N)=O + hydrogen atom ([H])	453
C-H	N#CC=[C]CC(N)=O + hydrogen atom ([H])	464
C-H	N#CC=C[CH]C(N)=O + hydrogen atom ([H])	340
N-H	N#CC=CCC([NH])=O + hydrogen atom ([H])	474

**CSCC(C)C(=O)O**

bond	radicals formed	bond dissociation enthalpy (kJ/mol)
C-S	methyl radical ([CH3]) + CC(C[S])C(=O)O	307
C-S	C[S] + [CH2]C(C)C(=O)O	306
C-C	[CH2]SC + C[CH]C(=O)O	310
C-C	CSC[CH]C(=O)O + methyl radical ([CH3])	340
C-C	C[CH]CSC + O=[C]O	375
C-O	CSCC(C)[C]=O + hydroxyl radical ([OH])	456
C-H	[CH2]SCC(C)C(=O)O + hydrogen atom ([H])	391
C-H	CS[CH]C(C)C(=O)O + hydrogen atom ([H])	391
C-H	CSC[C](C)C(=O)O + hydrogen atom ([H])	373
C-H	[CH2]C(CSC)C(=O)O + hydrogen atom ([H])	428
O-H	CSCC(C)C([O])=O + hydrogen atom ([H])	459